Conformers of CO/C=C\C=C\SC (computed, isolated molecules, atoms numbered as in the SMILES, hydrogens last, ±0.4 kJ/mol)

conformer: shape | energy above the lowest (kJ/mol)
1: C1-O2-C3-C4 173°; C3-C4-C5-C6 180°; C5-C6-S7-C8 -146° | 0.0
2: C1-O2-C3-C4 168°; C3-C4-C5-C6 179°; C5-C6-S7-C8 -178° | 1.5
3: C1-O2-C3-C4 -180°; C3-C4-C5-C6 3°; C5-C6-S7-C8 154° | 6.2
4: C1-O2-C3-C4 -178°; C3-C4-C5-C6 -5°; C5-C6-S7-C8 -157° | 6.3
5: C1-O2-C3-C4 0°; C3-C4-C5-C6 -180°; C5-C6-S7-C8 180° | 12.9